Electron affinities of radicals, computed (isolated molecules, 298.15 K, machine-learned potential, ±2 kJ/mol)

{"radical": "COC=CO[CH]C(N)=O", "anion": "COC=CO[CH-]C(N)=O", "electron_affinity_kj_per_mol": 127}
{"radical": "COC=C[CH]C(C)=O", "anion": "COC=C[CH-]C(C)=O", "electron_affinity_kj_per_mol": 148}
{"radical": "[CH2]C(=O)NC=COC", "anion": "[CH2-]C(=O)NC=COC", "electron_affinity_kj_per_mol": 169}
{"radical": "CSC=CO[CH]C=O", "anion": "CSC=CO[CH-]C=O", "electron_affinity_kj_per_mol": 184}
{"radical": "[CH2]C(=O)CC=COC", "anion": "[CH2-]C(=O)CC=COC", "electron_affinity_kj_per_mol": 187}
{"radical": "[CH2]S(=O)C=COCSC", "anion": "[CH2-]S(=O)C=COCSC", "electron_affinity_kj_per_mol": 187}
{"radical": "CS(=O)[CH]OC=CCF", "anion": "CS(=O)[CH-]OC=CCF", "electron_affinity_kj_per_mol": 194}
{"radical": "[CH2]S(=O)COC=CCF", "anion": "[CH2-]S(=O)COC=CCF", "electron_affinity_kj_per_mol": 205}
{"radical": "COC=C[N]C(C)=O", "anion": "COC=C[N-]C(C)=O", "electron_affinity_kj_per_mol": 205}
{"radical": "COC=COCC([NH])=O", "anion": "COC=COCC([NH-])=O", "electron_affinity_kj_per_mol": 305}